Calculated positions (Å) and forces (eV/Å, ±0.009), one bond to hydrogen stretched or pressed. Atoms in the order of the SMILES, hydrogens last

molecule	bond	relaxed length (Å)	length (Å)	force on H, away from its neighbour (eV/Å)	energy above the relaxed shape (eV)
CC(=O)NCO[SiH2]c1ccc(C(F)(F)F)cc1	C1–H18	1.085	0.956	6.421	0.364
CN(/C=C\C(=O)O)CC(N)=O	C1–H12	1.089	1.307	-3.905	0.521

CC(=O)NCO[SiH2]c1ccc(C(F)(F)F)cc1:

atom x y z Fx Fy Fz
C1 -1.255 1.602 -1.367 6.083 -0.754 0.232
C2 -0.747 2.099 -0.041 0.193 -0.022 -0.101
O3 -1.376 1.981 0.994 -0.070 -0.003 0.034
N4 0.497 2.671 -0.063 -0.008 0.022 0.058
C5 1.176 2.994 1.157 -0.004 0.008 -0.015
O6 1.942 1.923 1.667 0.004 -0.035 0.014
Si7 1.341 0.548 2.341 0.032 0.009 0.002
C8 0.628 -0.609 1.063 -0.054 -0.006 0.015
C9 -0.685 -1.079 1.166 0.054 -0.005 -0.044
C10 -1.215 -1.949 0.216 -0.008 0.023 0.030
C11 -0.430 -2.348 -0.857 0.018 0.004 -0.005
C12 -0.990 -3.242 -1.923 0.000 0.031 -0.020
F13 -0.127 -4.206 -2.264 0.006 -0.008 -0.009
F14 -1.259 -2.554 -3.046 0.007 -0.014 0.023
F15 -2.124 -3.835 -1.547 -0.010 -0.008 0.002
C16 0.879 -1.888 -0.988 -0.028 -0.022 -0.006
C17 1.399 -1.030 -0.030 0.005 0.008 0.005
H18 -2.204 1.716 -1.398 -6.371 0.771 -0.223
H19 -0.789 2.107 -2.210 0.072 -0.018 0.011
H20 -1.036 0.534 -1.431 0.097 0.015 0.006
H21 1.033 2.618 -0.911 -0.001 -0.008 -0.015
H22 1.869 3.809 0.970 -0.012 0.001 -0.003
H23 0.418 3.300 1.876 0.005 0.008 0.007
H24 0.303 0.841 3.346 -0.008 0.002 -0.005
H25 2.520 -0.082 2.958 -0.005 0.006 -0.005
H26 -1.310 -0.746 1.982 -0.020 0.002 0.021
H27 -2.230 -2.305 0.307 0.000 -0.004 -0.003
H28 1.482 -2.208 -1.826 0.009 -0.005 -0.009
H29 2.419 -0.683 -0.136 0.013 0.003 0.003

CN(/C=C\C(=O)O)CC(N)=O:

atom x y z Fx Fy Fz
C1 -1.086 -0.744 -1.010 -1.554 0.858 -2.749
N2 0.093 0.098 -0.975 -0.298 -0.009 -0.124
C3 1.294 -0.325 -0.517 0.036 -0.061 -0.023
C4 1.540 -1.349 0.344 0.020 0.010 -0.018
C5 0.575 -1.816 1.315 0.019 -0.052 0.021
O6 -0.441 -1.233 1.658 -0.041 0.016 -0.018
O7 0.950 -2.965 1.916 -0.027 0.021 0.005
C8 -0.071 1.487 -1.319 0.018 0.066 -0.009
C9 -0.598 2.375 -0.190 0.013 -0.016 -0.020
N10 -0.722 1.790 1.020 -0.004 0.008 0.007
O11 -0.860 3.540 -0.419 0.001 0.001 0.015
H12 -1.755 -0.446 -2.092 1.983 -0.913 3.238
H13 -1.730 -0.623 -0.139 -0.120 0.085 -0.190
H14 -0.770 -1.783 -1.056 -0.055 0.004 -0.149
H15 2.134 0.224 -0.931 -0.001 0.002 -0.003
H16 2.550 -1.716 0.441 -0.017 0.011 0.003
H17 0.291 -3.130 2.602 0.024 0.001 -0.017
H18 -0.763 1.592 -2.155 0.008 -0.024 0.012
H19 0.890 1.905 -1.624 -0.008 -0.011 0.017
H20 -1.077 2.358 1.767 0.000 -0.008 -0.002
H21 -0.554 0.807 1.185 0.003 0.012 0.003